Tautomers (calculated, isolated molecules, 298.15 K, ±0.4 to 0.9 kcal/mol)

| tautomer A | tautomer B | ΔH (A to B) (kcal/mol) | ΔG (A to B) (kcal/mol) | B at equilibrium (%) |
| --- | --- | --- | --- | --- |
| CCOc1ncncc1N=C(O)c1cccc(S(C)(=O)=O)c1 | CCOc1ncncc1NC(=O)c1cccc(S(C)(=O)=O)c1 | -11.0 | -11.5 | >99 |
| CC(C)=C1CCC(c2ccncc2)C1=O | C=C(C)C1CCC(c2ccncc2)C1=O | 4.3 | 5.5 | <1 |
| C=C(C)C1=C(O)C(=C2C=CNC=C2)CC1 | C=C(C)C1CCC(c2ccncc2)C1=O | -18.9 | -17.9 | >99 |
| C=C(C)C1CCC(c2ccncc2)=C1O | C=C(C)C1CCC(c2ccncc2)C1=O | -4.2 | -3.9 | >99 |
| C=C(C)C1=C(O)C(c2ccncc2)CC1 | C=C(C)C1CCC(c2ccncc2)C1=O | -5.3 | -4.9 | >99 |
| CSc1csc(N=C(C)O)n1 | CSc1csc(NC(C)=O)n1 | -4.6 | -5.4 | >99 |
| CSc1csc(=NC(C)=O)[nH]1 | CSc1csc(NC(C)=O)n1 | -6.8 | -7.1 | >99 |
| C=C(O)Nc1nc(SC)cs1 | CSc1csc(NC(C)=O)n1 | -22.9 | -23.4 | >99 |
| C=C(O)N=c1[nH]c(SC)cs1 | CSc1csc(NC(C)=O)n1 | -30.4 | -30.7 | >99 |
| C=Cc1ccc(=N)[nH]n1 | C=Cc1ccc(N)nn1 | -6.6 | -6.7 | >99 |
| CC=C1C=CC(=N)N=N1 | C=Cc1ccc(N)nn1 | -21.5 | -21.3 | >99 |
| COCN(C)C(O)=CC(C)C | COCN(C)C(=O)CC(C)C | -23.4 | -23.7 | >99 |
| C=C(O)OCS(=O)(=O)NC=CO | CC(=O)OCS(=O)(=O)NCC=O | -34.2 | -34.5 | >99 |
| CC(=O)OCS(=O)(=O)NC=CO | CC(=O)OCS(=O)(=O)NCC=O | -6.7 | -6.9 | >99 |
| C=C(O)OCS(=O)(=O)NCC=O | CC(=O)OCS(=O)(=O)NCC=O | -26.9 | -27.3 | >99 |